Molecules in contact, calculated (isolated molecules, best geometry found, against the relaxed molecules far apart, machine-learned potential, ±0.1 kcal/mol)

pair	interaction energy (kcal/mol)
NNC(N)=S with FC(F)F	-3.6